Bond dissociation enthalpies of propynylcyclopropane, CC#CC1CC1, calculated (gas phase, 298.15 K, from a machine-learned potential, ±1.8 kJ/mol)

bond: radicals formed | bond dissociation enthalpy (kJ/mol)
- C-C: [C]#CC + [CH]1CC1 | 558
- C-C: methyl radical, [CH3] + [C]#CC1CC1 | 515
- C-H: CC#CC1[CH]C1 + hydrogen atom, [H] | 455
- C-H: CC#C[C]1CC1 + hydrogen atom, [H] | 414
- C-H: [CH2]C#CC1CC1 + hydrogen atom, [H] | 376